Proton affinities of CC(C)(C)c1ncc(-c2ccccc2)cn1, calculated (gas phase, 298.15 K, from a machine-learned potential, ±0.6 kcal/mol)

ion formed	atom	proton affinity (kcal/mol)
CC(C)(C)c1ncc(-c2ccccc2)c[nH+]1	N	226.2